# Heats of reaction (calculated, isolated molecules, 298.15 K, from a machine-learned potential, ±0.03 eV)

reaction: type; ΔH (eV)
- CC(=O)OC1CC(O)CO1 + chlorine (ClCl) = CC(=O)OC1OCC(O)C1Cl + hydrogen chloride (Cl): chlorination of a saturated carbon; -1.120
- CC(=O)OC1CC(O)CO1 = CC(=O)OC1CC(=O)CO1 + hydrogen ([H][H]): loss of hydrogen from the alcohol; 0.695
- CC(=O)OC1CC(c2ccccc2)CO1 + water (O) = acetic acid (CC(=O)O) + OC1CC(c2ccccc2)CO1: hydrolysis of the C(=O)-O bond; 0.026
- CC(=O)OC1CC(c2ccccc2)CO1 + chlorine (ClCl) = CC(=O)OC1CC(c2ccc(Cl)cc2)CO1 + hydrogen chloride (Cl): chlorination of the aromatic ring; -1.228
- CC(=O)OC1CCOC1 + chlorine (ClCl) = CC(=O)OC1COC(Cl)C1 + hydrogen chloride (Cl): chlorination of a saturated carbon; -1.482
- CC(=O)OC1CCOC1 + methane (C) = ethane (CC) + O=COC1CCOC1: exchange of groups with methane; 0.437